Isomers (computed, gas phase, 298.15 K)

**C13H23N5O (±0.04 eV)**

isomer: enthalpy above the lowest of these (eV)
CN(CCOc1cc(N)ccc1C[C@H]1CN1)CNN: 2.077
c1nnnn1CO[C@H]1C[C@H]2CCCCC[C@@H]2CCN1: 1.015
CCO[C@H]1CNCCC[C@@H]1/N=C/c1cnn(CN)c1: 0.882
OCCN(Cc1cn[nH]n1)[C@H]1C[C@@H]2CCCC[C@@H]2N1: 0.477
c1n[nH]cc1CN[C@]1(O[C@H]2CCNC2)CCCCN1: 0.359
C1CCC[C@H](OCc2nc3c([nH]2)CNCN3)NCC1: 0.000

**C11H18O2Si (±0.01 eV)**

C[Si](C)(C)[C@@H]1C=C[C@@H](CC(=O)O)C=C1: 0.012
C[Si](C)(C)[C@@H]1C=C[C@H](CC(=O)O)C=C1: 0.000

**C13H18N4O4S (±0.014 eV)**

CC(=O)N[C@H]1CC[C@H]2CSCC[C@@]2(C(=O)Oc2nnon2)C1: 0.266
CC(=O)N[C@H]1CC[C@@H]2CSCC[C@]2(C(=O)Oc2nnon2)C1: 0.074
CC(=O)N[C@H]1CC[C@@H]2CSCC[C@@]2(C(=O)Oc2nnon2)C1: 0.050
CC(=O)N[C@H]1CC[C@H]2CSCC[C@]2(C(=O)Oc2nnon2)C1: 0.000

**C18H32O2S (±0.04 eV)**

CO[C@H](C[C@]12CCCC[C@@H]1OCCC2)[C@H](S)C1CCCC1: 0.967
CC(C)(C)[C@H]1CCC[C@H]2[C@H]3CCC[C@@H](S(C)(=O)=O)[C@@H]3C[C@H]21: 0.000

**C11H12O3 (±0.01 eV)**

COC(=O)/C=C\COc1ccccc1: 0.018
COC(=O)/C=C/COc1ccccc1: 0.000

**C17H25N5O2 (±0.015 eV)**

O=C(Cc1cc[nH]c1/N=C\C1CCCC1)N1CNC[C@H](/C=N\O)C1: 0.168
O=C(Cc1cc[nH]c1/N=C\C1CCCC1)N1CNC[C@H](/C=N/O)C1: 0.136
O=C(Cc1cc[nH]c1/N=C/C1CCCC1)N1CNC[C@H](/C=N\O)C1: 0.052
O=C(Cc1cc[nH]c1/N=C/C1CCCC1)N1CNC[C@H](/C=N/O)C1: 0.000

**C6H12F2 (±0.016 eV)**

CC(C)CCC(F)F: 0.054
CCC(C)(C)C(F)F: 0.000

**C9H12N2O (±0.02 eV)**

CN(C)/N=C/C=C/c1ccco1: 1.965
COc1c(C)ncc2c1[C@H](N)C2: 1.089
N#CCCC(=O)/N=C/C1CCC1: 0.870
NC/C=C\[C@H](O)c1ccncc1: 0.495
N=C(CCO)Cc1ccncc1: 0.000